**Calculated bond lengths and angles of C=C(C)[C@@](N)(C#N)CB(O)O (isolated molecules, atoms numbered as in the SMILES, hydrogens last)**

bond: length (Å)
C1=C2: 1.334
C2-C3: 1.501
C2-C4: 1.524
C4-N5: 1.479
C4-C6: 1.482
C6#N7: 1.157
C4-C8: 1.543
C8-B9: 1.589
B9-O10: 1.357
B9-O11: 1.362

angle: value (degrees)
C1-C2-C3: 121.4
C1-C2-C4: 121.6
C3-C2-C4: 117.0
C2-C4-N5: 108.6
C2-C4-C6: 109.8
C2-C4-C8: 112.3
N5-C4-C6: 109.2
N5-C4-C8: 109.2
C6-C4-C8: 107.8
C4-C6-N7: 176.6
C4-C8-B9: 117.5
C8-B9-O10: 123.6
C8-B9-O11: 116.7
O10-B9-O11: 119.6